Enthalpies of homolysis, computed (gas phase, 298.15 K, from a machine-learned potential, ±0.6 kcal/mol):

CC(=O)Nc1cocc1NC(C)=O

bond,radicals formed,enthalpy of homolysis (kcal/mol)
C-C,[CH3] (methyl radical) + CC(=O)Nc1cocc1N[C]=O,89.7
C-N,C[C]=O (acetyl radical) + CC(=O)Nc1cocc1[NH],79.4
C-N,CC([NH])=O + CC(=O)Nc1[c]coc1,117.3
C-H,[CH2]C(=O)Nc1cocc1NC(C)=O + [H] (hydrogen atom),97.7
N-H,CC(=O)[N]c1cocc1NC(C)=O + [H] (hydrogen atom),90.7
C-H,CC(=O)Nc1[c]occ1NC(C)=O + [H] (hydrogen atom),121.1

Cc1cccc2ccc(O)cc12

bond,radicals formed,enthalpy of homolysis (kcal/mol)
C-C,[CH3] (methyl radical) + Oc1ccc2ccc[c]c2c1,103.6
C-O,Cc1cccc2cc[c]cc12 + [OH] (hydroxyl radical),111.7
C-H,[CH2]c1cccc2ccc(O)cc12 + [H] (hydrogen atom),88.8
C-H,Cc1[c]ccc2ccc(O)cc12 + [H] (hydrogen atom),112.5
C-H,Cc1c[c]cc2ccc(O)cc12 + [H] (hydrogen atom),112.9
C-H,Cc1cc[c]c2ccc(O)cc12 + [H] (hydrogen atom),113.2
C-H,Cc1cccc2[c]cc(O)cc12 + [H] (hydrogen atom),113.1
C-H,Cc1cccc2c[c]c(O)cc12 + [H] (hydrogen atom),113.6
O-H,Cc1cccc2ccc([O])cc12 + [H] (hydrogen atom),84.8
C-H,Cc1cccc2ccc(O)[c]c12 + [H] (hydrogen atom),113.2